## Geometry, calculated (isolated molecules, Å, at the energy minimum)

### C=CCCO/C=C/CCO, C8H14O2

Rotational constants (GHz): 2.939, 0.468, 0.439

24
C=CCCO/C=C/CCO C8H14O2
H -1.244 3.351 3.350
H 2.609 -0.938 -3.898
H -2.425 -0.014 2.353
H 0.664 -1.674 -0.592
C -1.347 -0.033 2.516
H -0.912 0.687 -1.778
H 0.425 -0.505 1.370
H 2.873 -1.410 -2.217
C 0.796 -1.176 -2.749
H 2.015 0.773 -1.766
C -0.864 1.322 2.929
C 0.297 -0.991 -1.347
C 2.264 -0.784 -2.877
H 0.197 1.411 3.137
H 0.212 -0.563 -3.437
C -0.664 -0.537 1.260
H 0.683 -2.218 -3.057
O -1.057 0.301 0.186
H -0.956 -1.568 1.043
C -0.542 0.001 -1.027
H -1.145 -0.756 3.310
C -1.644 2.394 3.047
O 2.469 0.587 -2.594
H -2.704 2.340 2.837

### C=CCCO/C=C\CCO, C8H14O2

Rotational constants (GHz): 1.808, 0.921, 0.682

24
C=CCCO/C=C\CCO C8H14O2
C -1.284 -1.182 -0.873
C 1.281 -0.037 2.184
H 1.239 1.740 -2.395
O -0.202 1.947 -1.009
H -1.565 -1.514 -2.858
H -0.292 -2.096 1.350
H 1.207 2.025 1.758
H -0.306 -0.720 3.441
H 2.872 1.232 1.643
C -0.174 -0.250 2.463
H -1.926 -2.013 -0.602
C 1.816 1.135 1.849
H -0.696 0.708 2.486
C -1.052 -0.876 -2.149
H 1.242 0.472 -1.167
H 0.481 -0.245 -3.457
C -0.212 0.217 -2.746
H -0.859 0.871 -3.336
C 0.599 1.090 -1.800
C -0.829 -1.146 1.432
H 1.916 -0.915 2.244
H -0.603 1.384 -0.339
H -1.869 -1.355 1.698
O -0.784 -0.470 0.182

### C=CCCO/C=C/CO, C7H12O2

Rotational constants (GHz): 4.395, 0.534, 0.513

21
C=CCCO/C=C/CO C7H12O2
H -0.419 -0.757 -1.546
H 2.045 -0.966 -1.788
C 2.449 -1.440 0.254
H -2.114 0.197 -0.261
H -3.552 2.272 -0.593
H -0.103 2.525 -0.079
C -1.753 1.208 -0.138
H -2.283 3.251 0.140
O 0.583 0.680 -0.464
C -2.762 2.267 0.156
C 0.252 -0.685 -0.686
H 3.516 -2.504 1.728
H -0.263 -1.083 0.193
H -2.755 1.912 2.060
C 1.544 -1.435 -0.939
C 2.868 -2.547 0.865
O -3.432 2.052 1.395
H 2.756 -0.471 0.627
C -0.452 1.510 -0.213
H 2.575 -3.527 0.512
H 1.300 -2.459 -1.224

### C=CCCO/C=C\CO, C7H12O2

Rotational constants (GHz): 2.091, 1.286, 0.930

21
C=CCCO/C=C\CO C7H12O2
C -1.359 1.398 -0.973
H 0.801 1.815 0.309
C -1.739 -0.559 0.589
H 3.404 0.989 -0.313
H -0.838 0.802 -1.708
C -1.823 0.877 0.164
H 2.728 -0.595 1.474
H -2.749 -0.928 0.790
O 1.752 1.956 0.306
H -1.211 -0.613 1.546
C 2.096 -0.424 0.614
H -1.594 -1.486 -1.358
H -1.126 -2.530 -0.007
C 2.339 0.780 -0.245
C 1.094 -1.277 0.402
H 1.961 0.600 -1.253
O 0.268 -1.163 -0.677
H -2.321 1.534 0.868
H 0.892 -2.120 1.056
C -1.084 -1.508 -0.397
H -1.491 2.449 -1.187